Calculated tautomeric equilibria (isolated molecules, 298.15 K, ±3 kJ/mol):

| tautomer A | tautomer B | ΔH (A to B) (kJ/mol) | ΔG (A to B) (kJ/mol) |
| --- | --- | --- | --- |
| CCOC=CNCn1nnc(CC=O)n1 | CCOC=CNCn1nnc(C=CO)n1 | 11 | 15 |
| CCOC=CNCn1nnc(CC=O)n1 | CCOC=CNCN1N=NC(=CC=O)N1 | 143 | 145 |